**Bond strengths of CSCC(C)N, calculated (isolated molecules, 298.15 K, machine-learned potential, ±0.018 eV)**

bond  radicals formed     bond dissociation enthalpy (eV)
C-S   [CH3] + CC(N)C[S]   3.180
C-S   C[S] + [CH2]C(C)N   3.235
C-C   [CH2]SC + C[CH]N    3.304
C-C   CSC[CH]N + [CH3]    3.541
C-N   C[CH]CSC + [NH2]    3.720
C-H   [CH2]SCC(C)N + [H]  4.049
C-H   CS[CH]C(C)N + [H]   4.076
C-H   CSC[C](C)N + [H]    3.895
C-H   [CH2]C(N)CSC + [H]  4.420
N-H   CSCC(C)[NH] + [H]   4.376